Calculated positions (Å), relaxed molecules. Atoms in the order of the SMILES, hydrogens last

{"atoms": ["C", "O", "C", "O", "C", "C", "C", "O", "N", "O", "O", "H", "H", "H", "H", "H", "H", "H", "H", "H"],
 "positions": [[3.099, 1.559, 0.681], [1.779, 1.145, 1.056], [1.102, 0.508, 0.094], [1.549, 0.279, -1.002], [-0.28, 0.139, 0.564], [-1.034, -0.669, -0.478], [-0.545, -2.094, -0.597], [-2.419, -0.808, -0.066], [-3.21, 0.326, -0.285], [-4.335, 0.188, 0.102], [-2.699, 1.279, -0.822], [3.054, 2.233, -0.17], [3.705, 0.695, 0.42], [3.502, 2.064, 1.55], [-0.201, -0.418, 1.498], [-0.806, 1.067, 0.785], [-1.004, -0.167, -1.44], [-0.649, -2.614, 0.354], [-1.113, -2.63, -1.354], [0.503, -2.083, -0.887]]}

Bonds of each atom but hydrogen, with their lengths:
C1: O2 1.433, H12 1.087, H13 1.087, H14 1.083
O2: C1 1.433, C3 1.338
C3: O2 1.338, O4 1.206, C5 1.506
O4: C3 1.206
C5: C3 1.506, C6 1.519, H15 1.090, H16 1.089
C6: C5 1.519, C7 1.511, O8 1.452, H17 1.086
C7: C6 1.511, H18 1.089, H19 1.088, H20 1.087
O8: C6 1.452, N9 1.400
N9: O8 1.400, O10 1.198, O11 1.207
O10: N9 1.198
O11: N9 1.207

Double bonds: C3=O4, N9=O10

SMILES: COC(=O)C[C@@H](C)O[N+](=O)[O-]


{"atoms": ["C", "O", "C", "C", "C", "C", "C", "C", "O", "C", "C", "O", "S", "C", "O", "O", "C", "C", "H", "H", "H", "H", "H", "H", "H", "H", "H", "H", "H", "H", "H", "H"],
 "positions": [[-1.189, 4.745, -0.223], [-2.225, 3.788, -0.121], [-1.875, 2.547, 0.307], [-0.579, 2.167, 0.648], [-0.334, 0.865, 1.075], [-1.361, -0.07, 1.169], [-1.068, -1.478, 1.628], [0.118, -2.047, 0.883], [1.127, -2.405, 1.46], [-0.034, -2.118, -0.585], [0.957, -2.004, -1.478], [0.739, -2.107, -2.797], [2.673, -1.554, -1.121], [3.434, -2.99, -0.452], [3.208, -1.355, -2.448], [2.714, -0.49, -0.172], [-2.651, 0.325, 0.815], [-2.913, 1.617, 0.391], [-1.661, 5.659, -0.569], [-0.718, 4.922, 0.745], [-0.431, 4.432, -0.942], [0.244, 2.862, 0.579], [0.682, 0.578, 1.318], [-0.837, -1.522, 2.692], [-1.938, -2.111, 1.439], [-1.036, -2.224, -0.983], [1.561, -1.832, -3.241], [4.487, -2.734, -0.353], [3.306, -3.804, -1.159], [2.975, -3.199, 0.507], [-3.464, -0.387, 0.872], [-3.911, 1.928, 0.117]]}

Bonds of each atom but hydrogen, with their lengths:
C1: O2 1.414, H19 1.085, H20 1.091, H21 1.091
O2: C1 1.414, C3 1.359
C3: O2 1.359, C4 1.393, C18 1.396
C4: C3 1.393, C5 1.392, H22 1.079
C5: C4 1.392, C6 1.392, H23 1.083
C6: C5 1.392, C7 1.510, C17 1.395
C7: C6 1.510, C8 1.512, H24 1.090, H25 1.092
C8: C7 1.512, O9 1.216, C10 1.478
O9: C8 1.216
C10: C8 1.478, C11 1.339, H26 1.083
C11: C10 1.339, O12 1.341, S13 1.810
O12: C11 1.341, H27 0.974
S13: C11 1.810, C14 1.757, O15 1.445, O16 1.426
C14: S13 1.757, H28 1.088, H29 1.086, H30 1.084
O15: S13 1.445
O16: S13 1.426
C17: C6 1.395, C18 1.385, H31 1.082
C18: C3 1.396, C17 1.385, H32 1.081

Double bonds: C8=O9, C10=C11, S13=O15, S13=O16
Aromatic bonds: C3:C4, C3:C18, C4:C5, C5:C6, C6:C17, C17:C18

SMILES: COc1ccc(CC(=O)/C=C(/O)S(C)(=O)=O)cc1